# Conformers, computed (isolated molecules, atoms numbered as in the SMILES, hydrogens last, ±0.004 eV)

## O=C(O[C@@H]1C[C@H](Cl)CC[C@@H]1NO)c1ccccc1

conformer	shape	energy above the lowest (eV)
1	O1-C2-O3-C4 0°; C2-O3-C4-C5 -83°; C9-C10-N11-O12 75°; C10-N11-O12-H29 -127°; O1-C2-C13-C14 -178°; O3 on C4 equatorial; Cl7 on C6 equatorial; N11 on C10 axial	0.000
2	O1-C2-O3-C4 3°; C2-O3-C4-C5 -161°; C9-C10-N11-O12 154°; C10-N11-O12-H29 113°; O1-C2-C13-C14 174°; O3 on C4 equatorial; Cl7 on C6 equatorial; N11 on C10 axial	0.042
3	O1-C2-O3-C4 2°; C2-O3-C4-C5 -144°; C9-C10-N11-O12 75°; C10-N11-O12-H29 -127°; O1-C2-C13-C14 0°; O3 on C4 axial; Cl7 on C6 axial; N11 on C10 equatorial	0.056
4	O1-C2-O3-C4 6°; C2-O3-C4-C5 -147°; C9-C10-N11-O12 168°; C10-N11-O12-H29 103°; O1-C2-C13-C14 -1°; hydrogen bond O12-H···O1 2.00 Å	0.094
5	O1-C2-O3-C4 -1°; C2-O3-C4-C5 -83°; C9-C10-N11-O12 58°; C10-N11-O12-H29 125°; O1-C2-C13-C14 -1°; O3 on C4 equatorial; Cl7 on C6 equatorial; N11 on C10 axial	0.112

## O=C(O[C@@H]1C[C@H](Cl)CC[C@H]1NO)c1ccccc1

conformer	shape	energy above the lowest (eV)
1	O1-C2-O3-C4 4°; C2-O3-C4-C5 -146°; C9-C10-N11-O12 53°; C10-N11-O12-H29 102°; O1-C2-C13-C14 176°; O3 on C4 equatorial; Cl7 on C6 equatorial; N11 on C10 equatorial; hydrogen bond O12-H···O1 1.96 Å	0.000
2	O1-C2-O3-C4 -1°; C2-O3-C4-C5 -83°; C9-C10-N11-O12 -74°; C10-N11-O12-H29 126°; O1-C2-C13-C14 177°; O3 on C4 equatorial; Cl7 on C6 equatorial; N11 on C10 equatorial	0.085
3	O1-C2-O3-C4 -3°; C2-O3-C4-C5 -143°; C9-C10-N11-O12 67°; C10-N11-O12-H29 74°; O1-C2-C13-C14 -4°; O3 on C4 equatorial; Cl7 on C6 equatorial; N11 on C10 equatorial; hydrogen bond O12-H···O1 1.89 Å	0.103
4	O1-C2-O3-C4 6°; C2-O3-C4-C5 -143°; C9-C10-N11-O12 -54°; C10-N11-O12-H29 -127°; O1-C2-C13-C14 -175°; O3 on C4 equatorial; Cl7 on C6 equatorial; N11 on C10 equatorial	0.141

## O=C(O[C@@H]1C[C@@H](NCc2cccnc2)CC[C@H](CO)N1)C1CCC1

conformer	shape	energy above the lowest (eV)
1	O1-C2-O3-C4 1°; C2-O3-C4-C5 -168°; C5-C6-N7-C8 -158°; C6-N7-C8-C9 72°; N7-C8-C9-C10 -156°; hydrogen bond N20-H···O19 2.24 Å	0.000
2	O1-C2-O3-C4 -3°; C2-O3-C4-C5 -163°; C5-C6-N7-C8 -167°; C6-N7-C8-C9 177°; N7-C8-C9-C10 125°; hydrogen bond O19-H···O1 2.07 Å	0.003
3	O1-C2-O3-C4 2°; C2-O3-C4-C5 -171°; C5-C6-N7-C8 -76°; C6-N7-C8-C9 -54°; N7-C8-C9-C10 -65°; hydrogen bond N20-H···O1 2.29 Å	0.046
4	O1-C2-O3-C4 0°; C2-O3-C4-C5 -83°; C5-C6-N7-C8 -174°; C6-N7-C8-C9 172°; N7-C8-C9-C10 126°; hydrogen bond N20-H···O19 2.19 Å	0.170
5	O1-C2-O3-C4 -1°; C2-O3-C4-C5 68°; C5-C6-N7-C8 61°; C6-N7-C8-C9 -179°; N7-C8-C9-C10 -136°; hydrogen bond O19-H···N20 2.21 Å	0.219

## O=C(O[C@@H]1C[C@H](NCc2cccnc2)CC[C@H](CO)N1)C1CCC1

conformer	shape	energy above the lowest (eV)
1	O1-C2-O3-C4 -1°; C2-O3-C4-C5 -72°; C5-C6-N7-C8 71°; C6-N7-C8-C9 71°; N7-C8-C9-C10 47°	0.000
2	O1-C2-O3-C4 -6°; C2-O3-C4-C5 -166°; C5-C6-N7-C8 63°; C6-N7-C8-C9 65°; N7-C8-C9-C10 -120°; hydrogen bond N20-H···O1 2.26 Å	0.038
3	O1-C2-O3-C4 2°; C2-O3-C4-C5 -79°; C5-C6-N7-C8 63°; C6-N7-C8-C9 173°; N7-C8-C9-C10 51°; hydrogen bond O19-H···N20 2.26 Å	0.038
4	O1-C2-O3-C4 -1°; C2-O3-C4-C5 -164°; C5-C6-N7-C8 63°; C6-N7-C8-C9 173°; N7-C8-C9-C10 55°	0.045
5	O1-C2-O3-C4 -2°; C2-O3-C4-C5 -166°; C5-C6-N7-C8 78°; C6-N7-C8-C9 59°; N7-C8-C9-C10 -98°; hydrogen bond N20-H···O1 2.24 Å	0.055

## O=C(OC1CC1)N1CCCc2cnccc21

conformer	shape	energy above the lowest (eV)
1	O1-C2-O3-C4 3°; C2-O3-C4-C5 162°; O1-C2-N7-C8 -174°	0.000
2	O1-C2-O3-C4 3°; C2-O3-C4-C5 89°; O1-C2-N7-C8 -11°	0.004
3	O1-C2-O3-C4 -2°; C2-O3-C4-C5 -160°; O1-C2-N7-C8 -174°	0.004
4	O1-C2-O3-C4 4°; C2-O3-C4-C5 161°; O1-C2-N7-C8 -6°	0.017

## O=C(OC1CC1)c1c[nH]c(NO)c1

conformer	shape	energy above the lowest (eV)
1	O1-C2-O3-C4 1°; C2-O3-C4-C5 159°; O1-C2-C7-C8 -1°; N9-C10-N11-O12 85°; C10-N11-O12-H22 -131°	0.000
2	O1-C2-O3-C4 1°; C2-O3-C4-C5 157°; O1-C2-C7-C8 177°; N9-C10-N11-O12 81°; C10-N11-O12-H22 -132°	0.000